# Tautomeric equilibria (calculated, isolated molecules, 298.15 K, from a machine-learned potential, ±2 kJ/mol)

tautomer A            tautomer B            ΔH (A to B) (kJ/mol)  ΔG (A to B) (kJ/mol)
COC(N)NC(=O)c1ccccc1  COC(N)N=C(O)c1ccccc1  35                    38